Computed conformers (isolated molecules, atoms numbered as in the SMILES, hydrogens last, ±0.4 kJ/mol):

**C=Cc1ccc2nc(S(C)(=O)=O)[nH]c2c1**

conformer	shape	relative energy (kJ/mol)
1	C1-C2-C3-C4 3°; N7-C8-S9-C10 -50°	0.0
2	C1-C2-C3-C4 167°; N7-C8-S9-C10 -49°	1.4

**C=Cc1ccc2nc(SC)[nH]c2c1**

conformer	shape	relative energy (kJ/mol)
1	C1-C2-C3-C4 -1°; N7-C8-S9-C10 0°	0.0
2	C1-C2-C3-C4 -169°; N7-C8-S9-C10 -1°	0.5

**C=Cc1ccc2nc([N+](=O)[O-])[nH]c2c1**

conformer	shape	relative energy (kJ/mol)
1	C1-C2-C3-C4 -2°; N7-C8-N9-O10 -180°	0.0
2	C1-C2-C3-C4 -179°; N7-C8-N9-O10 -180°	1.5

**C=Cc1nc2ccc(Br)cc2[nH]1**

conformer	shape	relative energy (kJ/mol)
1	C1-C2-C3-N4 -179°	0.0
2	C1-C2-C3-N4 0°	1.4

**C=Cc1nc2ccc(C)cc2[nH]1**

conformer	shape	relative energy (kJ/mol)
1	C1-C2-C3-N4 180°	0.0
2	C1-C2-C3-N4 0°	1.4

**C=Cc1nc2ccc(C3CC3)cc2[nH]1**

conformer	shape	relative energy (kJ/mol)
1	C1-C2-C3-N4 180°; C7-C8-C9-C10 35°	0.0
2	C1-C2-C3-N4 -180°; C7-C8-C9-C10 -145°	0.8
3	C1-C2-C3-N4 0°; C7-C8-C9-C10 -35°	1.9
4	C1-C2-C3-N4 0°; C7-C8-C9-C10 -145°	2.7
5	C1-C2-C3-N4 -179°; C7-C8-C9-C10 135°	3.0